Calculated effects of one substituent (isolated molecules, 298.15 K, machine-learned potential, ±0.02 eV):

**Bond dissociation enthalpy**

substituent: molecule; product; bond dissociation enthalpy (eV)
H: benzylcyclopropane (c1ccc(CC2CC2)cc1); [c]1ccc(CC2CC2)cc1 + [H]; 4.893
sulfooxy: O=S(=O)(O)Oc1cccc(CC2CC2)c1; O=S(=O)(O)Oc1[c]ccc(CC2CC2)c1 + [H]; 5.012
methoxymethyl: COCc1cccc(CC2CC2)c1; COCc1[c]ccc(CC2CC2)c1 + [H]; 4.894
methylperoxy: COOc1cccc(CC2CC2)c1; COOc1[c]ccc(CC2CC2)c1 + [H]; 4.970
dimethylamino: CN(C)c1cccc(CC2CC2)c1; CN(C)c1[c]ccc(CC2CC2)c1 + [H]; 4.826
dimethylphosphoryl: CP(C)(=O)c1cccc(CC2CC2)c1; CP(C)(=O)c1[c]ccc(CC2CC2)c1 + [H]; 4.842
hydroperoxy: OOc1cccc(CC2CC2)c1; OOc1[c]ccc(CC2CC2)c1 + [H]; 4.964

substituent: molecule; product; bond dissociation enthalpy (eV)
mercapto: CSN1CCC(S)CC1; CSN1CC[C](S)CC1 + [H]; 4.056
ethynyl: C#CC1CCN(SC)CC1; C#C[C]1CCN(SC)CC1 + [H]; 3.793
aminomethyl: CSN1CCC(CN)CC1; CSN1CC[C](CN)CC1 + [H]; 4.241
chloro: CSN1CCC(Cl)CC1; CSN1CC[C](Cl)CC1 + [H]; 4.200
carbamoyl: CSN1CCC(C(N)=O)CC1; CSN1CC[C](C(N)=O)CC1 + [H]; 4.031
methoxycarbonyl: COC(=O)C1CCN(SC)CC1; COC(=O)[C]1CCN(SC)CC1 + [H]; 3.953
phenyl: CSN1CCC(c2ccccc2)CC1; CSN1CC[C](c2ccccc2)CC1 + [H]; 3.720
formyl: CSN1CCC(C=O)CC1; CSN1CC[C](C=O)CC1 + [H]; 3.760
methylthio: CSC1CCN(SC)CC1; CS[C]1CCN(SC)CC1 + [H]; 3.971
dimethylamino: CSN1CCC(N(C)C)CC1; CSN1CC[C](N(C)C)CC1 + [H]; 3.985
cyclopropyl: CSN1CCC(C2CC2)CC1; CSN1CC[C](C2CC2)CC1 + [H]; 4.186
hydroxymethyl: CSN1CCC(CO)CC1; CSN1CC[C](CO)CC1 + [H]; 4.240
isopropyl: CSN1CCC(C(C)C)CC1; CSN1CC[C](C(C)C)CC1 + [H]; 4.224
tert-butyl: CSN1CCC(C(C)(C)C)CC1; CSN1CC[C](C(C)(C)C)CC1 + [H]; 4.233
acetamido: CSN1CCC(NC(C)=O)CC1; CSN1CC[C](NC(C)=O)CC1 + [H]; 4.136
methoxy: COC1CCN(SC)CC1; CO[C]1CCN(SC)CC1 + [H]; 4.127
methylsulfonyl: CSN1CCC(S(C)(=O)=O)CC1; CSN1CC[C](S(C)(=O)=O)CC1 + [H]; 4.179
methyl: CSN1CCC(C)CC1; CSN1CC[C](C)CC1 + [H]; 4.230
acetyl: CSN1CCC(C(C)=O)CC1; CSN1CC[C](C(C)=O)CC1 + [H]; 3.858
fluoro: CSN1CCC(F)CC1; CSN1CC[C](F)CC1 + [H]; 4.329

**Proton affinity**

substituent: molecule; product; proton affinity (eV)
aminomethyl: NCN1CCN(Br)CC1; NC[NH+]1CCN(Br)CC1; 9.900
nitro: O=[N+]([O-])N1CCN(Br)CC1; O=[N+]([O-])[NH+]1CCN(Br)CC1; 8.365
cyano: N#CN1CCN(Br)CC1; N#C[NH+]1CCN(Br)CC1; 8.176
phenyl: BrN1CCN(c2ccccc2)CC1; BrN1CC[NH+](c2ccccc2)CC1; 9.697
tert-butyl: CC(C)(C)N1CCN(Br)CC1; CC(C)(C)[NH+]1CCN(Br)CC1; 10.008
isopropyl: CC(C)N1CCN(Br)CC1; CC(C)[NH+]1CCN(Br)CC1; 9.918
ethynyl: C#CN1CCN(Br)CC1; C#C[NH+]1CCN(Br)CC1; 8.927
hydroxy: ON1CCN(Br)CC1; O[NH+]1CCN(Br)CC1; 9.202
trifluoromethyl: FC(F)(F)N1CCN(Br)CC1; FC(F)(F)[NH+]1CCN(Br)CC1; 8.747
hydroxymethyl: OCN1CCN(Br)CC1; OC[NH+]1CCN(Br)CC1; 9.599
fluoro: FN1CCN(Br)CC1; F[NH+]1CCN(Br)CC1; 8.844
cyclopropyl: BrN1CCN(C2CC2)CC1; BrN1CC[NH+](C2CC2)CC1; 9.725
mercapto: SN1CCN(Br)CC1; S[NH+]1CCN(Br)CC1; 9.145
dimethylamino: CN(C)N1CCN(Br)CC1; CN(C)[NH+]1CCN(Br)CC1; 9.694
methyl: CN1CCN(Br)CC1; C[NH+]1CCN(Br)CC1; 9.779
acetamido: CC(=O)NN1CCN(Br)CC1; CC(=O)N[NH+]1CCN(Br)CC1; 9.542
vinyl: C=CN1CCN(Br)CC1; C=C[NH+]1CCN(Br)CC1; 9.429
chloro: ClN1CCN(Br)CC1; Cl[NH+]1CCN(Br)CC1; 9.006
amino: NN1CCN(Br)CC1; N[NH+]1CCN(Br)CC1; 9.490
methylthio: CSN1CCN(Br)CC1; CS[NH+]1CCN(Br)CC1; 9.360